Enthalpies of isomers of C6H8FN3 (calculated, gas phase, 298.15 K, machine-learned potential, ±0.5 kcal/mol):

isomer: enthalpy above the lowest of these (kcal/mol)
N#CC[C@@](N)(C#N)CCF: 0.0
N#CCC[C@@](N)(C#N)CF: 0.4